Calculated tautomeric equilibria (gas phase, 298.15 K, ±0.02 eV):

tautomer A: tautomer B; ΔH (A to B) (eV); ΔG (A to B) (eV)
C=Cc1cscc1NC(C)=O: C=Cc1cscc1N=C(C)O; 0.449; 0.471
C=Cc1cscc1NC(C)=O: C=Cc1cscc1NC(=C)O; 1.073; 1.088
C=Cc1cscc1S: C=CC1=CSCC1=S; 0.382; 0.380
CC(=O)Nc1ccsc1: CC(O)=Nc1ccsc1; 0.474; 0.500
CC(=O)Nc1ccsc1: C=C(O)Nc1ccsc1; 1.088; 1.102
CC(=O)Nc1cscc1-c1ccccc1: C=C(O)Nc1cscc1-c1ccccc1; 1.096; 1.115
CC(=O)Nc1cscc1-c1ccccc1: CC(O)=Nc1cscc1-c1ccccc1; 0.497; 0.523